Computed conformers (isolated molecules, atoms numbered as in the SMILES, hydrogens last, machine-learned potential, ±0.4 kJ/mol)

CN1CCCN(CC(=O)c2cnnc3c2CCN[C@@H](C(N)=O)C3)C1:

conformer	shape	energy above the lowest (kJ/mol)
1	C5-N6-C7-C8 163°; N6-C7-C8-O9 161°; C7-C8-C10-C11 132°; N18-C19-C20-N21 -141°; C19-C20-N21-H43 -176°; C1 on N2 equatorial; C7 on N6 equatorial	0.00
2	C5-N6-C7-C8 -69°; N6-C7-C8-O9 152°; C7-C8-C10-C11 127°; N18-C19-C20-N21 -16°; C19-C20-N21-H43 -171°; C1 on N2 equatorial; C7 on N6 axial	3.78
3	C5-N6-C7-C8 74°; N6-C7-C8-O9 -97°; C7-C8-C10-C11 -33°; N18-C19-C20-N21 -140°; C19-C20-N21-H43 2°; C1 on N2 axial; C7 on N6 equatorial	4.06
4	C5-N6-C7-C8 162°; N6-C7-C8-O9 78°; C7-C8-C10-C11 -134°; N18-C19-C20-N21 169°; C19-C20-N21-H43 7°; C1 on N2 axial; C7 on N6 equatorial	8.10
5	C5-N6-C7-C8 -63°; N6-C7-C8-O9 -8°; C7-C8-C10-C11 47°; N18-C19-C20-N21 170°; C19-C20-N21-H43 9°; C1 on N2 axial; C7 on N6 equatorial	9.14

CN1CCCN[C@@H]1C[C@@H](O)C#Cc1nnns1:

conformer	shape	energy above the lowest (kJ/mol)
1	N6-C7-C8-C9 59°; C7-C8-C9-O10 -67°; C8-C9-O10-H32 46°; C1 on N2 axial; C8 on C7 axial; hydrogen bond O10-H···N6 1.91 Å	0.00
2	N6-C7-C8-C9 172°; C7-C8-C9-O10 63°; C8-C9-O10-H32 -43°; C1 on N2 axial; C8 on C7 equatorial; hydrogen bond O10-H···N2 1.91 Å	1.16
3	N6-C7-C8-C9 -58°; C7-C8-C9-O10 -52°; C8-C9-O10-H32 38°; C1 on N2 equatorial; C8 on C7 equatorial; hydrogen bond O10-H···N2 1.92 Å	1.24
4	N6-C7-C8-C9 -178°; C7-C8-C9-O10 176°; C8-C9-O10-H32 -178°; C1 on N2 axial; C8 on C7 equatorial	12.93
5	N6-C7-C8-C9 -177°; C7-C8-C9-O10 175°; C8-C9-O10-H32 63°; C1 on N2 axial; C8 on C7 equatorial	13.47

CN1CCCN[C@@H]1C[C@H](O)C#Cc1nnns1:

conformer	shape	energy above the lowest (kJ/mol)
1	N6-C7-C8-C9 69°; C7-C8-C9-O10 -63°; C8-C9-O10-H32 35°; C1 on N2 axial; C8 on C7 equatorial; hydrogen bond O10-H···N6 1.90 Å	0.00
2	N6-C7-C8-C9 62°; C7-C8-C9-O10 -65°; C8-C9-O10-H32 41°; C1 on N2 axial; C8 on C7 axial; hydrogen bond O10-H···N6 1.88 Å	3.08
3	N6-C7-C8-C9 45°; C7-C8-C9-O10 31°; C8-C9-O10-H32 -63°; C1 on N2 axial; C8 on C7 axial; hydrogen bond O10-H···N6 2.09 Å	7.90
4	N6-C7-C8-C9 179°; C7-C8-C9-O10 -67°; C8-C9-O10-H32 174°; C1 on N2 axial; C8 on C7 equatorial	10.24
5	N6-C7-C8-C9 62°; C7-C8-C9-O10 -174°; C8-C9-O10-H32 -68°; C1 on N2 axial; C8 on C7 equatorial	11.51